**Conformers of CO[C@@]1(S(N)(=O)=O)CCC[C@](O)(NC(=O)C2CCNCC2)C1 (calculated, gas phase, atoms numbered as in the SMILES, hydrogens last, from a machine-learned potential, ±0.1 kcal/mol)**

conformer: shape | relative energy (kcal/mol)
1: C1-O2-C3-S4 -84°; O2-C3-S4-N5 -49°; C3-S4-N5-H26 56°; C10-C11-O12-H34 -68°; C10-C11-N13-C14 74°; hydrogen bond O12-H···O15 1.97 Å; hydrogen bond N13-H···O6 1.95 Å | 0.00
2: C1-O2-C3-S4 -90°; O2-C3-S4-N5 -58°; C3-S4-N5-H26 -140°; C10-C11-O12-H34 -179°; C10-C11-N13-C14 165°; hydrogen bond O12-H···O15 2.04 Å | 2.23
3: C1-O2-C3-S4 70°; O2-C3-S4-N5 -71°; C3-S4-N5-H26 114°; C10-C11-O12-H34 -67°; C10-C11-N13-C14 71°; hydrogen bond O12-H···O15 1.99 Å; hydrogen bond N13-H···O6 1.93 Å | 3.12
4: C1-O2-C3-S4 91°; O2-C3-S4-N5 -62°; C3-S4-N5-H26 -127°; C10-C11-O12-H34 -67°; C10-C11-N13-C14 74°; hydrogen bond O12-H···O15 1.93 Å | 7.41